## (AgBr)14 clusters by shape (±0.4 kcal/mol), computed

shape        neighbours per atom  length × width × height (Å)  energy above the lowest of the shapes tried (kcal/mol)
hollow cage  3.0                  10.8 × 7.5 × 5.2             6.7
irregular    3.1                  10.0 × 7.7 × 5.5             0.0

Lowest (Å):
atom,x,y,z
Br,-1.416,0.124,5.761
Ag,1.366,-0.080,4.679
Ag,-1.132,-1.523,3.824
Br,1.380,-2.603,4.615
Ag,-0.887,1.672,3.745
Br,1.700,2.392,4.285
Br,-2.425,-2.484,1.851
Br,-2.469,2.436,1.881
Ag,-1.822,-0.006,1.027
Ag,1.357,-2.574,2.084
Ag,-0.764,-3.365,0.115
Br,1.761,-4.103,0.082
Ag,1.321,2.460,1.725
Br,1.005,-0.090,0.816
Ag,-1.028,3.536,0.076
Br,1.477,4.417,0.105
Br,-2.844,0.014,-1.445
Br,-1.632,4.183,-2.462
Ag,-1.617,1.690,-3.091
Br,-1.425,-3.997,-2.441
Ag,-1.505,-1.524,-3.147
Ag,0.956,-3.066,-2.393
Ag,2.151,-0.260,-1.465
Br,3.064,-2.015,-3.309
Ag,0.782,3.262,-2.293
Br,2.563,1.733,-3.190
Br,-1.083,0.116,-5.175
Ag,1.177,-0.477,-4.214